# Conformers (calculated, gas phase, atoms numbered as in the SMILES, hydrogens last, machine-learned potential, ±0.004 eV)

## CC/C=C\C=C/F

{"conformer": "1", "shape": "C1-C2-C3-C4 112°; C3-C4-C5-C6 179°", "delta_e_ev": 0.000}
{"conformer": "2", "shape": "C1-C2-C3-C4 117°; C3-C4-C5-C6 -49°", "delta_e_ev": 0.115}
{"conformer": "3", "shape": "C1-C2-C3-C4 137°; C3-C4-C5-C6 47°", "delta_e_ev": 0.115}
{"conformer": "4", "shape": "C1-C2-C3-C4 0°; C3-C4-C5-C6 -180°", "delta_e_ev": 0.134}

16
CC/C=C\C=C/F conformer 1, 0.000 eV
C 0.0260 -2.0561 1.3198
C 0.6591 -1.3364 0.1295
C -0.3761 -0.6997 -0.7425
C -0.5892 0.6133 -0.9221
C 0.1691 1.6840 -0.3001
C -0.0617 2.9787 -0.5113
F -1.0315 3.3962 -1.3422
H -0.7001 -2.7962 0.9844
H 0.7802 -2.5693 1.9144
H -0.4947 -1.3476 1.9624
H 1.2242 -2.0578 -0.4650
H 1.3772 -0.5989 0.4850
H -1.0368 -1.3857 -1.2611
H -1.3935 0.9214 -1.5767
H 0.9712 1.4565 0.3865
H 0.4765 3.7976 -0.0610

16
CC/C=C\C=C/F conformer 2, 0.115 eV
C 2.0644 0.1444 0.5886
C 0.8347 0.9115 0.1060
C 0.2632 0.3200 -1.1415
C -0.9508 -0.2204 -1.3042
C -1.9943 -0.3765 -0.2854
C -1.8629 -0.8821 0.9363
F -0.6891 -1.3206 1.4177
H 2.8337 0.1222 -0.1835
H 2.4911 0.6128 1.4741
H 1.8016 -0.8820 0.8356
H 1.1239 1.9439 -0.1077
H 0.0810 0.9464 0.8899
H 0.9077 0.3523 -2.0143
H -1.2276 -0.5525 -2.2979
H -3.0084 -0.1122 -0.5573
H -2.6681 -1.0072 1.6435

16
CC/C=C\C=C/F conformer 3, 0.115 eV
C 2.0037 -0.9653 -0.8741
C 1.0510 -0.0792 -0.0779
C -0.0414 0.4683 -0.9395
C -1.3419 0.5543 -0.6318
C -1.9616 0.1782 0.6412
C -1.5395 0.5006 1.8599
F -0.4451 1.2470 2.0726
H 2.8123 -1.3335 -0.2448
H 2.4481 -0.4145 -1.7031
H 1.4788 -1.8251 -1.2890
H 1.6078 0.7495 0.3666
H 0.6208 -0.6390 0.7519
H 0.2553 0.7971 -1.9304
H -2.0241 0.9117 -1.3937
H -2.8915 -0.3749 0.6129
H -2.0326 0.2247 2.7792

16
CC/C=C\C=C/F conformer 4, 0.134 eV
C -1.6728 0.1197 0.9980
C -0.8818 1.3958 0.7550
C 0.4087 1.3254 -0.0080
C 1.0756 0.3051 -0.5739
C 0.7364 -1.1080 -0.6235
C 1.5008 -2.0186 -1.2255
F 2.6527 -1.6897 -1.8345
H -1.9791 -0.3461 0.0627
H -1.0987 -0.6041 1.5742
H -2.5750 0.3495 1.5626
H -1.5216 2.1160 0.2365
H -0.6595 1.8641 1.7185
H 0.8833 2.2953 -0.1153
H 2.0041 0.5571 -1.0701
H -0.1625 -1.4873 -0.1689
H 1.2895 -3.0743 -1.2879

## CC/C=C/C=C\OC

{"conformer": "1", "shape": "C1-C2-C3-C4 116°; C3-C4-C5-C6 180°; C5-C6-O7-C8 -169°", "delta_e_ev": 0.000}
{"conformer": "2", "shape": "C1-C2-C3-C4 2°; C3-C4-C5-C6 -179°; C5-C6-O7-C8 168°", "delta_e_ev": 0.006}
{"conformer": "3", "shape": "C1-C2-C3-C4 118°; C3-C4-C5-C6 -180°; C5-C6-O7-C8 0°", "delta_e_ev": 0.118}
{"conformer": "4", "shape": "C1-C2-C3-C4 0°; C3-C4-C5-C6 179°; C5-C6-O7-C8 1°", "delta_e_ev": 0.123}